Geometry, calculated (isolated molecules, Å, at the energy minimum)

44
C11H21N7O4S
O 0.1124 0.1252 3.1512
H -2.2653 -2.5805 -0.9417
N 2.1804 -4.1927 0.1226
H -1.1898 2.3434 1.4486
H 1.7695 -2.8319 3.1552
N 2.0173 -3.2846 1.1125
C -1.0494 -0.2778 -0.6468
H -0.0590 5.3423 -0.7172
H -1.7537 3.8182 -2.6285
H -3.8886 -1.8483 -0.9457
H 0.4311 1.9059 0.9158
H -2.0084 0.1479 1.2398
C -1.0133 0.2729 0.8056
H -2.0282 2.2084 -0.8565
C -0.6698 3.6474 -2.5499
N 2.3448 -4.7539 3.0017
C -0.4826 0.8638 -1.4875
C 2.0458 -3.6280 2.4841
H -0.9028 0.8059 -2.4937
S -0.0362 -0.6574 1.9595
C 1.6165 -0.7974 1.2398
N -0.2630 3.3250 -1.1892
O 2.6720 -5.8102 2.2037
H -0.4011 2.8411 -3.2295
H 1.7407 0.0222 0.5276
C 1.8300 -2.0787 0.5325
C -0.6316 1.7568 0.7249
H -1.6317 4.6641 -0.2556
H 2.5760 -5.5547 1.2668
N 0.9716 0.7997 -1.4335
H 2.2873 -0.6771 2.0892
H -0.4533 -1.1862 -0.7721
C -0.5526 4.4568 -0.3214
H -0.1547 4.5497 -2.8733
H 1.3292 0.0336 -1.9892
H -0.1716 4.2773 0.6805
N 2.0916 -3.5576 -0.9916
O -2.3753 -0.5159 -1.0542
O -0.5788 -1.9869 2.0342
H 1.3615 1.6748 -1.7596
C -2.8741 -1.7515 -0.5724
H -2.8811 -1.7901 0.5196
N 1.8739 -2.2398 -0.7742
C -0.9357 2.1187 -0.7320

Structure: CO[C@H]1[C@H](N)[C@H](N(C)C)C[C@@H]1S(=O)(=O)Cc1nnnn1/C=N\O

44
C11H21N7O4S
N -2.8985 -4.6168 0.9440
H -1.0844 -4.9010 1.7778
H 0.0024 3.3921 3.4606
H -4.4184 -4.3542 -0.0791
C 1.3178 0.4021 1.2163
H -2.6291 -2.1050 -0.4535
O -3.4828 -4.2220 -0.2531
H 1.9999 4.5591 2.7810
N 0.7145 -4.4613 -1.6202
H 2.4367 2.0610 0.4172
H 0.7237 0.3003 2.1227
H -1.6154 -1.2565 -1.6567
S -0.9435 -0.9081 0.5778
O -0.6926 -1.8330 1.6510
O -0.3635 0.6136 -2.0861
H -0.6252 3.5778 1.8146
H 0.0150 3.3198 -1.8651
C 1.4369 1.8922 0.8318
C 0.6077 0.7620 -1.0805
C 0.4405 2.0730 -0.3211
N -0.8528 -4.2239 -0.2210
H 1.1786 -1.2192 -0.2907
H 0.4746 -1.0349 -3.0582
H -0.6866 -0.0465 -3.9711
C -1.6291 -4.5907 0.9021
H 2.2905 -0.0306 1.4344
H 3.0096 3.8939 1.4979
O -1.8357 0.1927 0.7897
H 1.6062 0.7661 -1.5410
H 1.4710 4.6820 1.0898
N 0.6624 3.2829 -1.0876
N 0.1314 -5.0544 -0.6421
C -1.6119 -1.8829 -0.7701
H -0.5776 2.0968 0.0694
C -0.0292 2.9326 2.4738
H 0.9547 0.5647 -3.6860
H -0.5392 1.9747 2.5602
N 1.3324 2.7530 1.9974
C 0.6489 -0.3187 0.0196
H 1.5984 3.2912 -1.4766
C 0.1343 -0.0173 -3.2599
C -0.8121 -3.1079 -0.9771
C 1.9799 4.0441 1.8209
N 0.1596 -3.2429 -1.8529

Structure: CO[C@H]1[C@H](N)[C@@H](N(C)C)C[C@H]1S(=O)(=O)Cc1nnnn1/C=N\O

44
C11H21N7O4S
N -0.5441 -2.5568 5.0831
H -1.0444 3.0543 -2.6082
H 3.3283 0.7367 -3.5625
C 0.5028 -2.3359 4.3977
N 1.2556 0.8341 2.9888
C 1.5583 -1.0922 -4.1461
H -0.4172 2.0808 -3.7472
C 0.2372 -0.0103 -2.4611
H -0.5938 -0.3897 -3.0606
O -0.1412 -2.3129 1.4108
N 1.3533 0.1279 -3.3832
H 2.4702 1.4716 -2.2149
N 2.3970 0.4269 3.6041
N 0.9471 -1.0719 3.9527
S -0.9775 -1.1752 1.1390
H 1.1330 -3.1745 4.1526
H -1.9848 0.3644 -1.0829
N -0.9604 2.0868 -2.8910
H 2.3227 -0.9206 -4.9022
H 1.8846 -1.9359 -3.5204
H -3.4974 1.5840 0.1353
C 0.4176 -0.9488 -1.2291
C 2.6034 0.5480 -2.7725
N 2.2351 -0.7135 4.1719
H -1.7169 -0.6194 3.2772
O -1.4481 1.8902 0.1961
O -1.2567 -1.3976 5.3662
H -2.8845 2.7820 -1.0229
C -0.1610 -0.1439 -0.0557
H 0.6226 0.3818 0.4960
H -2.9260 3.1687 0.7123
C -0.2374 1.3231 -1.8901
C -0.9867 -0.1570 2.6173
C -2.7645 2.3798 -0.0165
H 0.6330 -1.3718 -4.6473
H -0.1248 -1.8824 -1.3707
H 3.0341 -0.2057 -2.0986
H 0.6128 1.8708 -1.4642
C -1.0889 0.8727 -0.7109
H -1.9639 -1.7243 5.9286
H -1.3058 0.8375 2.3112
O -2.3437 -1.3700 0.7484
C 0.3641 -0.1050 3.2132
H 1.4571 -1.2067 -1.0439

Structure: CO[C@H]1[C@H](N)[C@@H](N(C)C)C[C@@H]1S(=O)(=O)Cc1nnnn1/C=N\O

22
C7H12N2O
C 1.6870 -0.7624 -0.4900
H -0.2862 -0.8781 -1.4214
H 0.0208 0.0753 2.3369
C 1.6605 -0.5540 1.0338
C 0.6201 0.8870 -2.0478
H -2.0343 1.1436 -1.7397
H 1.6816 -1.8201 -0.7352
H -1.4767 -1.5857 1.2808
H 2.5651 -0.3139 -0.9477
H 2.1852 0.3628 1.3063
H 0.0514 1.5019 0.4036
O -1.7139 0.4711 0.2052
H 2.1272 -1.3768 1.5730
N 0.8242 1.7013 -2.8446
C -2.2612 1.4072 -0.7052
C 0.1837 -0.4122 1.3709
H -3.3369 1.3949 -0.5604
H -0.2096 -2.3095 2.0157
N -0.4730 -1.7085 1.2469
C -0.3133 0.4797 0.2418
C 0.3759 -0.1149 -1.0150
H -1.8776 2.4116 -0.5079

Structure: CO[C@H]1[C@@H](N)CC[C@@H]1C#N

22
C7H12N2O
C 0.2769 0.2028 0.3066
O 1.6257 0.1850 0.6877
C 1.8176 -0.1546 2.0490
H -1.0269 -1.6996 -1.8669
H 0.2764 2.6768 -1.9198
H -1.9713 1.0335 -0.9048
H 1.2776 2.4540 -0.6580
N -1.5547 -2.0184 2.3211
H 1.2306 0.4987 2.6993
C -0.3668 -1.1974 0.1395
C -1.0235 -1.6667 1.3551
C -1.2652 0.4243 -1.4710
H 0.8643 0.3135 -1.7220
N 0.3438 2.2623 -0.9996
H -2.3621 -1.3471 -0.7850
C 0.1432 0.8266 -1.0689
H 2.8743 -0.0237 2.2607
H 1.5373 -1.1908 2.2493
H 0.4303 -1.9012 -0.1021
C -1.3527 -1.0504 -1.0567
H -0.3077 0.8006 1.0169
H -1.4671 0.5719 -2.5304

Structure: CO[C@@H]1[C@@H](C#N)CC[C@H]1N

43
C12H22N4O4S
C -0.3353 0.5098 -0.5181
C -0.2591 -1.0276 -0.5632
H 0.6016 0.8282 -0.9830
H 3.1797 2.0024 3.1695
H 1.9482 -1.9363 -1.7405
H 0.6418 -1.3177 -0.0082
H -2.8643 -1.0998 -1.2180
O -2.1770 -0.3073 -3.1015
S 0.8258 2.4331 1.0475
N 2.9390 1.0012 0.0606
O 0.6840 3.0471 2.3354
C -1.2572 -0.8382 2.3758
C -1.5819 0.9439 -2.7862
H -0.6055 1.0358 -3.2739
H -1.4918 -0.9651 -2.9265
H -2.2333 1.7002 -3.2214
H -1.2808 1.5844 1.1097
C 2.4000 1.6448 1.0986
H 1.6180 -0.3081 -2.3691
N 4.0946 0.5942 0.5471
C 3.2836 1.5899 2.1836
H -1.2401 2.2915 -1.1994
H -2.4148 1.0392 -0.8155
H 0.0310 0.7574 2.9960
H 4.7506 0.0823 -0.0166
C -0.0984 0.1261 2.1168
H -1.2866 -2.8408 -0.4678
H -0.2987 -2.6306 1.6799
H 0.8330 -0.4324 1.9922
O -0.0575 -1.4696 -1.9118
H -2.0373 -2.7596 1.8424
H -3.4345 -1.9409 0.0584
H -2.2040 -0.3140 2.2392
N -2.7232 -1.2807 -0.2292
C -1.4562 1.2249 -1.2965
C 1.2756 -1.3443 -2.3676
H 1.2980 -1.7305 -3.3827
C -1.4072 -1.8632 0.0161
N 4.3658 0.9155 1.8028
C -1.2364 -2.0920 1.5146
O 0.7548 3.2251 -0.1417
C -0.3325 1.0665 0.9301
H -1.2116 -1.1448 3.4219

Structure: CO[C@H]1[C@@H](CCO)[C@H](S(=O)(=O)c2cn[nH]n2)CCC[C@H]1N